**Effects of one substituent, calculated (gas phase, 298.15 K, from a machine-learned potential, ±2 kJ/mol)**

**Bond dissociation enthalpy**

| substituent | molecule | product | bond dissociation enthalpy (kJ/mol) |
| --- | --- | --- | --- |
| trimethylsilyl | COC(O)(Cl)C[Si](C)(C)C | C[O] + C[Si](C)(C)C[C](O)Cl | 372.2 |
| H | COC(C)(O)Cl | C[O] + C[C](O)Cl | 375.0 |
| formyl | COC(O)(Cl)CC=O | C[O] + O=CC[C](O)Cl | 383.7 |
| ethynyl | C#CCC(O)(Cl)OC | C#CC[C](O)Cl + C[O] | 385.4 |
| 2-furyl | COC(O)(Cl)Cc1ccco1 | C[O] + O[C](Cl)Cc1ccco1 | 387.0 |

| substituent | molecule | product | bond dissociation enthalpy (kJ/mol) |
| --- | --- | --- | --- |
| formyl | O=CCNC(=O)CCc1ccccc1 | O=C[CH]NC(=O)CCc1ccccc1 + [H] | 335.5 |
| methoxycarbonyl | COC(=O)CNC(=O)CCc1ccccc1 | COC(=O)[CH]NC(=O)CCc1ccccc1 + [H] | 351.0 |
| mercapto | O=C(CCc1ccccc1)NCS | O=C(CCc1ccccc1)N[CH]S + [H] | 382.9 |
| methylthio | CSCNC(=O)CCc1ccccc1 | CS[CH]NC(=O)CCc1ccccc1 + [H] | 387.1 |
| chloro | O=C(CCc1ccccc1)NCCl | O=C(CCc1ccccc1)N[CH]Cl + [H] | 396.2 |

**Oxime formation with NO**

| substituent | molecule | product | reaction enthalpy (kJ/mol) |
| --- | --- | --- | --- |
| chloro | CCC(=O)CCl | CCC(CCl)=NO + O | -47.6 |
| carboxy | CCC(=O)CC(=O)O | CCC(CC(=O)O)=NO + O | -44.6 |
| vinyl | C=CCC(=O)CC | C=CCC(CC)=NO + O | -43.4 |
| ethynyl | C#CCC(=O)CC | C#CCC(CC)=NO + O | -43.4 |
| H | 2-butanone (CCC(C)=O) | CCC(C)=NO + O | -42.4 |